Calculated positions (Å), relaxed molecules. Atoms in no particular order

H1: at (1.09, -0.65, -1.41)
C2: at (2.29, 1.81, -1.70)
H3: at (-2.73, -0.48, -0.69)
O4: at (0.17, 0.91, 1.35)
H5: at (1.67, 3.85, -1.05)
H6: at (0.79, -2.89, 1.65)
C7: at (-0.18, -2.41, 1.73)
C8: at (-2.42, -0.94, 0.25)
H9: at (1.94, 1.07, -2.41)
H10: at (3.32, 2.09, -1.82)
C11: at (1.31, 2.85, -1.25)
H12: at (0.20, -3.54, -1.30)
H13: at (-0.90, -3.16, 2.09)
H14: at (-2.44, -0.18, 1.03)
Si15: at (-0.73, -1.71, 0.09)
C16: at (1.75, 1.75, -0.31)
H17: at (-1.49, -3.84, -0.92)
F18: at (0.36, 3.08, 1.82)
C19: at (-0.78, -3.07, -1.19)
F20: at (-1.22, 1.90, 2.65)
H21: at (-0.11, -1.63, 2.48)
C22: at (-0.46, 2.07, 1.57)
F23: at (-1.25, 2.43, 0.56)
H24: at (-1.06, -2.68, -2.17)
H25: at (-3.16, -1.70, 0.51)
H26: at (2.42, 2.07, 0.48)
C27: at (0.80, 0.70, 0.10)
H28: at (0.30, 2.78, -1.63)
C29: at (0.52, -0.45, -0.51)

Bonds of each atom but hydrogen, with their lengths:
C2: H9 1.08, H10 1.07, C11 1.50, C16 1.49
O4: C22 1.34, C27 1.42
C7: H6 1.09, H13 1.10, Si15 1.87, H21 1.08
C8: H3 1.09, H14 1.09, Si15 1.86, H25 1.09
C11: C2 1.50, H5 1.08, C16 1.51, H28 1.08
Si15: C7 1.87, C8 1.86, C19 1.87, C29 1.87
C16: C2 1.49, C11 1.51, H26 1.08, C27 1.47
F18: C22 1.32
C19: H12 1.09, Si15 1.87, H17 1.08, H24 1.09
F20: C22 1.33
C22: O4 1.34, F18 1.32, F20 1.33, F23 1.33
F23: C22 1.33
C27: O4 1.42, C16 1.47, C29 1.33
C29: H1 1.08, Si15 1.87, C27 1.33

Double bond: C27=C29

SMILES: C[Si](C)(C)/C=C(\OC(F)(F)F)C1CC1

Atoms in the order of the SMILES: C8, Si15, C19, C7, C29, C27, O4, C22, F23, F20, F18, C16, C11, C2

---

O1: at (-0.62, 2.90, -0.26)
F2: at (0.84, -1.80, -1.14)
H3: at (-0.78, 2.52, -1.14)
F4: at (1.12, -2.41, 0.90)
H5: at (-0.23, -0.38, 1.60)
H6: at (-1.18, -1.28, 0.39)
O7: at (-0.80, 0.68, -1.44)
C8: at (-0.33, -0.62, 0.54)
C9: at (0.92, -1.36, 0.11)
O10: at (-0.41, 1.71, 0.51)
C11: at (-0.54, 0.62, -0.27)
F12: at (2.00, -0.58, 0.20)

Bonds of each atom but hydrogen, with their lengths:
O1: H3 0.97, O10 1.43
F2: C9 1.33
F4: C9 1.33
O7: C11 1.20
C8: H5 1.09, H6 1.09, C9 1.51, C11 1.50
C9: F2 1.33, F4 1.33, C8 1.51, F12 1.34
O10: O1 1.43, C11 1.35
C11: O7 1.20, C8 1.50, O10 1.35
F12: C9 1.34

Double bond: O7=C11

SMILES: O=C(CC(F)(F)F)OO

Atoms in the order of the SMILES: O7, C11, C8, C9, F4, F12, F2, O10, O1

---

H1: at (-0.68, 2.30, 0.89)
C2: at (-0.69, 1.55, -1.09)
C3: at (0.81, -3.50, 2.53)
S4: at (0.43, 1.79, -2.45)
C5: at (-0.69, -1.66, 1.88)
H6: at (-1.46, 0.80, -3.46)
H7: at (2.33, 0.38, 0.60)
C8: at (1.69, -1.46, 1.50)
H9: at (-1.88, 0.00, 1.26)
O10: at (-1.85, 1.27, -1.22)
N11: at (0.97, -4.55, 2.98)
C12: at (-0.88, -0.40, 1.34)
C13: at (-0.02, 1.70, 0.27)
C14: at (0.60, -2.19, 1.96)
C15: at (0.21, 0.34, 0.88)
C16: at (1.49, -0.19, 0.96)
H17: at (2.69, -1.87, 1.57)
C18: at (-0.70, 1.50, -3.79)
H19: at (-0.14, 1.12, -4.64)
H20: at (0.93, 2.23, 0.16)
Br21: at (-1.63, 3.09, -4.39)
H22: at (-1.53, -2.24, 2.24)

Bonds of each atom but hydrogen, with their lengths:
C2: S4 1.78, O10 1.20, C13 1.52
C3: N11 1.15, C14 1.44
S4: C2 1.78, C18 1.78
C5: C12 1.38, C14 1.40, H22 1.08
C8: C14 1.39, C16 1.39, H17 1.08
O10: C2 1.20
N11: C3 1.15
C12: C5 1.38, H9 1.08, C15 1.40
C13: H1 1.09, C2 1.52, C15 1.51, H20 1.09
C14: C3 1.44, C5 1.40, C8 1.39
C15: C12 1.40, C13 1.51, C16 1.39
C16: H7 1.08, C8 1.39, C15 1.39
C18: S4 1.78, H6 1.08, H19 1.09, Br21 1.94
Br21: C18 1.94

Double bond: C2=O10
Triple bond: C3#N11
Aromatic bonds: C5:C12, C5:C14, C8:C14, C8:C16, C12:C15, C15:C16

SMILES: N#Cc1ccc(CC(=O)SCBr)cc1

Atoms in the order of the SMILES: N11, C3, C14, C5, C12, C15, C13, C2, O10, S4, C18, Br21, C16, C8

---

C1: at (-2.59, 1.62, -1.09)
C2: at (-1.45, 0.97, -0.81)
H3: at (-0.81, 1.13, -2.85)
C4: at (1.04, -0.68, 0.52)
H5: at (2.25, -0.31, 2.36)
H6: at (-0.30, -0.36, -2.05)
H7: at (-2.82, 1.97, -2.08)
H8: at (1.23, -0.52, -0.53)
H9: at (1.06, -2.50, 1.85)
H10: at (-2.02, 0.80, 1.24)
C11: at (1.60, -2.00, 1.05)
F12: at (3.46, -0.47, 0.73)
C13: at (-0.20, -0.15, 1.12)
C14: at (2.27, -0.72, 1.36)
C15: at (-1.22, 0.53, 0.56)
H16: at (0.51, 1.16, -1.68)
H17: at (-3.32, 1.82, -0.31)
C18: at (-0.46, 0.71, -1.91)
H19: at (-0.29, -0.35, 2.18)
H20: at (2.08, -2.64, 0.33)

Bonds of each atom but hydrogen, with their lengths:
C1: C2 1.34, H7 1.07, H17 1.09
C2: C1 1.34, C15 1.46, C18 1.50
C4: H8 1.08, C11 1.53, C13 1.48, C14 1.49
C11: C4 1.53, H9 1.09, C14 1.48, H20 1.08
F12: C14 1.37
C13: C4 1.48, C15 1.35, H19 1.08
C14: C4 1.49, H5 1.08, C11 1.48, F12 1.37
C15: C2 1.46, H10 1.08, C13 1.35
C18: C2 1.50, H3 1.09, H6 1.09, H16 1.09

Double bonds: C1=C2, C13=C15

SMILES: C=C(C)/C=C\[C@@H]1C[C@H]1F

Atoms in the order of the SMILES: C1, C2, C18, C15, C13, C4, C11, C14, F12

---

H1: at (1.85, -1.15, -1.27)
O2: at (-2.74, 0.42, -0.14)
H3: at (-1.95, -1.98, 1.15)
C4: at (-0.42, -0.24, -0.26)
C5: at (-0.94, -1.80, 1.53)
H6: at (1.10, 1.64, 1.01)
N7: at (0.71, 0.53, -0.76)
N8: at (-0.42, -0.48, 1.17)
H9: at (-0.37, -1.21, -0.76)
H10: at (2.76, 0.36, -1.11)
H11: at (-0.27, -2.56, 1.13)
H12: at (-0.07, 2.37, -0.11)
H13: at (2.20, -0.49, 0.35)
H14: at (1.65, 2.38, -0.51)
H15: at (-1.01, 0.22, 1.61)
C16: at (1.95, -0.23, -0.69)
H17: at (-0.63, 0.94, -2.17)
O18: at (-1.59, 0.97, -1.98)
C19: at (0.85, 1.80, -0.04)
H20: at (-0.95, -1.89, 2.61)
C21: at (-1.71, 0.42, -0.76)

Bonds of each atom but hydrogen, with their lengths:
O2: C21 1.20
C4: N7 1.46, N8 1.45, H9 1.09, C21 1.53
C5: H3 1.09, N8 1.46, H11 1.09, H20 1.08
N7: C4 1.46, C16 1.46, C19 1.47
N8: C4 1.45, C5 1.46, H15 1.02
C16: H1 1.09, N7 1.46, H10 1.09, H13 1.10
O18: H17 0.98, C21 1.34
C19: H6 1.09, N7 1.47, H12 1.08, H14 1.09
C21: O2 1.20, C4 1.53, O18 1.34

Double bond: O2=C21

SMILES: CN[C@@H](C(=O)O)N(C)C

Atoms in the order of the SMILES: C5, N8, C4, C21, O2, O18, N7, C19, C16

---

C1: at (-1.80, -0.96, 0.47)
C2: at (-0.86, 0.22, -1.51)
C3: at (0.64, -0.33, 0.40)
C4: at (-0.78, 0.07, 0.01)
H5: at (-2.13, 1.71, 0.39)
H6: at (3.05, -0.99, -0.72)
H7: at (-0.45, 2.21, 0.34)
H8: at (-1.81, -1.07, 1.55)
H9: at (-1.87, 0.51, -1.80)
C10: at (0.94, -1.41, 1.14)
H11: at (-0.16, 0.97, -1.88)
H12: at (-0.62, -0.73, -2.00)
H13: at (-1.61, -1.93, 0.02)
H14: at (1.96, -1.61, 1.42)
C15: at (-1.12, 1.42, 0.66)
H16: at (0.18, -2.09, 1.48)
H17: at (-1.06, 1.34, 1.75)
H18: at (1.59, 1.62, -0.05)
Cl19: at (4.14, 1.08, -1.13)
H20: at (-2.80, -0.64, 0.16)
C21: at (1.73, 0.54, -0.09)
C22: at (2.86, 0.06, -0.60)

Bonds of each atom but hydrogen, with their lengths:
C1: C4 1.52, H8 1.09, H13 1.09, H20 1.09
C2: C4 1.53, H9 1.09, H11 1.09, H12 1.10
C3: C4 1.53, C10 1.34, C21 1.48
C4: C1 1.52, C2 1.53, C3 1.53, C15 1.54
C10: C3 1.34, H14 1.08, H16 1.07
C15: C4 1.54, H5 1.08, H7 1.08, H17 1.09
Cl19: C22 1.72
C21: C3 1.48, H18 1.09, C22 1.33
C22: H6 1.07, Cl19 1.72, C21 1.33

Double bonds: C3=C10, C21=C22

SMILES: C=C(/C=C/Cl)C(C)(C)C

Atoms in the order of the SMILES: C10, C3, C21, C22, Cl19, C4, C2, C15, C1

---

C1: at (-3.48, -1.12, -2.18)
H2: at (-2.87, 0.83, -2.58)
H3: at (4.46, 1.36, 1.14)
H4: at (-0.05, 1.52, 0.54)
C5: at (-0.67, 0.13, 2.14)
H6: at (4.63, 0.85, -0.56)
C7: at (-1.39, -0.05, -1.32)
H8: at (-1.91, -0.40, -3.36)
O9: at (2.14, 1.01, -0.91)
C10: at (2.63, 0.81, 0.18)
H11: at (-0.59, 0.66, -1.50)
C12: at (-1.40, -0.76, -0.19)
H13: at (-1.63, 0.61, 2.21)
C14: at (1.77, 0.71, 1.43)
C15: at (-0.37, -0.63, 0.86)
H16: at (-2.20, -1.48, -0.03)
C17: at (-4.35, -1.93, -1.98)
H18: at (-5.13, -2.63, -1.81)
C19: at (0.30, 0.68, 1.13)
C20: at (-2.42, -0.15, -2.42)
H21: at (4.34, -0.34, 0.73)
H22: at (0.25, -1.50, 1.00)
H23: at (-0.27, -0.26, 3.06)
C24: at (4.11, 0.67, 0.38)
H25: at (2.03, 1.57, 2.06)
H26: at (2.07, -0.17, 1.99)

Bonds of each atom but hydrogen, with their lengths:
C1: C17 1.21, C20 1.46
C5: H13 1.08, C15 1.52, C19 1.50, H23 1.08
C7: H11 1.08, C12 1.33, C20 1.51
O9: C10 1.21
C10: O9 1.21, C14 1.52, C24 1.50
C12: C7 1.33, C15 1.48, H16 1.09
C14: C10 1.52, C19 1.50, H25 1.10, H26 1.09
C15: C5 1.52, C12 1.48, C19 1.50, H22 1.08
C17: C1 1.21, H18 1.06
C19: H4 1.08, C5 1.50, C14 1.50, C15 1.50
C20: C1 1.46, H2 1.09, C7 1.51, H8 1.10
C24: H3 1.08, H6 1.09, C10 1.50, H21 1.09

Double bonds: C7=C12, O9=C10
Triple bond: C1#C17

SMILES: C#CC/C=C/[C@@H]1C[C@H]1CC(C)=O

Atoms in the order of the SMILES: C17, C1, C20, C7, C12, C15, C5, C19, C14, C10, C24, O9

---

H1: at (-0.28, 1.01, 2.34)
H2: at (1.94, 0.34, 1.70)
C3: at (-0.84, 0.44, -1.04)
H4: at (-1.00, -1.97, 0.78)
C5: at (-2.30, -0.26, 0.89)
C6: at (2.72, 0.75, -0.90)
C7: at (-0.08, 0.71, 1.31)
C8: at (-2.05, -1.72, 0.63)
F9: at (3.18, 0.27, -2.11)
H10: at (-2.68, -2.32, 1.27)
H11: at (-1.61, 0.53, -1.80)
H12: at (-1.74, 1.71, 0.43)
C13: at (0.39, 0.07, -1.40)
C14: at (-1.25, 0.73, 0.37)
O15: at (-3.26, 0.13, 1.51)
C16: at (1.53, -0.07, -0.44)
H17: at (2.45, 1.79, -1.03)
H18: at (0.61, -0.13, -2.44)
C19: at (1.15, 0.34, 0.96)
H20: at (1.86, -1.11, -0.42)
H21: at (-2.28, -1.93, -0.42)
H22: at (3.54, 0.68, -0.18)

Bonds of each atom but hydrogen, with their lengths:
C3: H11 1.09, C13 1.33, C14 1.50
C5: C8 1.50, C14 1.53, O15 1.21
C6: F9 1.38, C16 1.52, H17 1.08, H22 1.09
C7: H1 1.09, C14 1.50, C19 1.33
C8: H4 1.09, C5 1.50, H10 1.08, H21 1.10
F9: C6 1.38
C13: C3 1.33, C16 1.50, H18 1.08
C14: C3 1.50, C5 1.53, C7 1.50, H12 1.10
O15: C5 1.21
C16: C6 1.52, C13 1.50, C19 1.51, H20 1.09
C19: H2 1.08, C7 1.33, C16 1.51

Double bonds: C3=C13, C5=O15, C7=C19

SMILES: CC(=O)[C@H]1C=C[C@H](CF)C=C1

Atoms in the order of the SMILES: C8, C5, O15, C14, C7, C19, C16, C6, F9, C13, C3